# Geometry, computed (isolated molecules, Å, at the energy minimum)

20
C5H10O3S2
C -0.2557 -0.0828 0.2605
O 0.7503 -0.5167 -0.2521
C 0.0978 2.0808 -0.6134
H -0.6274 2.7345 -1.0870
H -1.0090 -1.8198 -1.8251
H 0.6504 1.5108 -1.3549
S 1.1909 3.1241 0.3324
H 2.9215 1.5476 -0.2448
H -2.4893 -2.7896 -1.9371
C 2.5406 1.9792 0.6766
S -2.5992 -1.4155 -0.0383
H 2.2274 1.1899 1.3533
H -1.2327 -3.2491 -0.7793
H 0.2713 -2.1783 0.9779
C -1.7274 -2.4098 -1.2612
H -1.6512 -0.4113 1.8579
H 3.3215 2.5683 1.1512
O -0.5021 -2.0664 1.5451
O -0.6792 1.1753 0.1960
C -1.1986 -0.9712 1.0424

Structure: CSCOC(=O)[C@H](O)SC